Dissociation curves (computed, isolated molecules, molecules kept rigid in the shapes that they have in contact, zero with the same shapes far apart, machine-learned potential, ±0.4 kJ/mol):

CS(C)=O and OCCO, O···H:

distance (Å): energy (kJ/mol)
- 1.39: -16
- 1.59: -40
- 1.79: -45
- 1.99: -43
- 2.19: -37
- 2.49: -28
- 2.79: -21
- 3.29: -13
- 3.79: -8
- 4.79: -3
- 5.79: -2
- 7.79: -1

NC(N)=[NH2+] and CC(C)(C)C, H···C:

- 2.11: -16
- 2.31: -28
- 2.51: -31
- 2.71: -29
- 2.91: -26
- 3.21: -21
- 3.51: -16
- 4.01: -11
- 4.51: -7
- 5.51: -4
- 6.51: -2
- 8.51: -1

CO and C1=CCC=C1, H···C:

- 2.00: -8
- 2.20: -17
- 2.40: -19
- 2.60: -17
- 2.80: -15
- 3.10: -12
- 3.40: -9
- 3.90: -5
- 4.40: -3
- 5.40: -1
- 6.40: -1
- 8.40: 0

O=C/C=C/C[SiH3] and Clc1ccccc1, H···Cl:

- 2.51: -11
- 2.71: -19
- 2.91: -21
- 3.11: -20
- 3.31: -18
- 3.61: -14
- 3.91: -11
- 4.41: -7
- 4.91: -5
- 5.91: -2
- 6.91: -1
- 8.91: -1

OC1=CCCC1 and CO, H···O:

- 1.43: -7
- 1.63: -27
- 1.83: -32
- 2.03: -29
- 2.23: -25
- 2.53: -19
- 2.83: -14
- 3.33: -8
- 3.83: -5
- 4.83: -2
- 5.83: -1
- 7.83: 0

Br and C=CC=O, Br···O:

- 2.85: -9
- 3.05: -22
- 3.25: -26
- 3.45: -24
- 3.65: -21
- 3.95: -15
- 4.25: -11
- 4.75: -7
- 5.25: -4
- 6.25: -2
- 7.25: -1
- 9.25: 0